# Calculated tautomers (isolated molecules, 298.15 K, ±0.4 kcal/mol)

tautomer A: tautomer B; ΔH (A to B) (kcal/mol); ΔG (A to B) (kcal/mol); B at equilibrium (%)
- CC(=O)C(O)=C[SiH3]: CC(=O)C(=O)C[SiH3]; -3.0; -3.7; >99
- C=C(O)C(O)=C[SiH3]: CC(=O)C(=O)C[SiH3]; -17.9; -19.0; >99
- C=C(O)C(=O)C[SiH3]: CC(=O)C(=O)C[SiH3]; -4.9; -6.1; >99
- [O-][N+](O)=C=CC(F)(F)F: O=[N+]([O-])C=CC(F)(F)F; -37.6; -36.8; >99
- OC=C1CCCC(O)O1: O=CC1CCCC(O)O1; -5.9; -6.2; >99
- C=C(O)OCSCCl: CC(=O)OCSCCl; -26.9; -27.3; >99
- N#Cc1cnn[nH]1: N#Cc1c[nH]nn1; -1.4; -1.3; 91
- N#Cc1cn[nH]n1: N#Cc1c[nH]nn1; 3.1; 3.1; <1
- OC(CC1CC1)=NCS: O=C(CC1CC1)NCS; -14.2; -14.2; >99
- OC(=CC1CC1)NCS: O=C(CC1CC1)NCS; -22.7; -22.9; >99
- C=C1NC(CC)=CS1: CCc1csc(C)n1; -22.6; -22.8; >99
- CCCCCCC=CO: CCCCCCCC=O; -8.5; -8.7; >99
- N#CC1=CCC(=N)O1: N#Cc1ccc(N)o1; -7.4; -7.4; >99
- CC(N=O)=C(O)O: CC(N=O)C(=O)O; -6.1; -7.0; >99
- CC(=NO)C(=O)O: CC(N=O)C(=O)O; 19.5; 18.9; <1
- C=C(O)OC=CC: CC=COC(C)=O; -25.7; -26.3; >99
- C=C(O)n1cccc1: CC(=O)n1cccc1; -21.0; -21.1; >99